Geometry, calculated (gas phase, Å, at the energy minimum):

CNC(=O)c1cccc(Cl)c1, C8H8ClNO

19
C8H8ClNO
C -3.3351 -0.0073 0.8347
N -1.9255 0.2585 0.6365
C -1.1288 -0.6853 0.0752
O -1.5413 -1.7956 -0.2157
C 0.2981 -0.2915 -0.1612
C 1.0113 -1.0025 -1.1237
C 2.3359 -0.6809 -1.3860
C 2.9665 0.3419 -0.6850
C 2.2498 1.0336 0.2812
Cl 3.0262 2.2940 1.1798
C 0.9229 0.7296 0.5528
H -3.8758 -0.0455 -0.1108
H -3.4518 -0.9670 1.3293
H -3.7546 0.7748 1.4607
H -1.6046 1.2081 0.6539
H 0.5102 -1.8022 -1.6485
H 2.8869 -1.2284 -2.1370
H 3.9980 0.5984 -0.8745
H 0.4117 1.2672 1.3385

Rotational constants (GHz): 1.773, 0.543, 0.422

CNC(=O)c1cccc(F)c1, C8H8FNO

19
C8H8FNO
C 1.5188 2.9121 -1.0131
N 0.6842 1.7408 -0.8440
C 0.7926 0.9895 0.2804
O 1.5246 1.3052 1.2037
C -0.0469 -0.2511 0.3310
C -1.1963 -0.4274 -0.4389
C -1.9319 -1.6029 -0.3337
C -1.5285 -2.6105 0.5337
C -0.3879 -2.4065 1.2916
F 0.0038 -3.3747 2.1335
C 0.3583 -1.2480 1.2157
H 1.1717 3.4672 -1.8796
H 1.4423 3.5380 -0.1287
H 2.5664 2.6443 -1.1486
H 0.2480 1.3355 -1.6504
H -1.5454 0.3583 -1.0936
H -2.8283 -1.7324 -0.9225
H -2.0810 -3.5325 0.6345
H 1.2353 -1.1050 1.8289

Rotational constants (GHz): 2.581, 0.633, 0.518

CNC(=O)c1cccc(OC(C)=O)c1, C10H11NO3

25
C10H11NO3
C -4.5295 -1.2230 0.0132
N -3.1849 -1.0492 0.5220
C -2.1422 -0.9751 -0.3434
O -2.2865 -1.1349 -1.5445
C -0.8005 -0.6911 0.2584
C -0.4945 -0.9298 1.5965
C 0.7777 -0.6442 2.0817
C 1.7491 -0.1170 1.2420
C 1.4296 0.1101 -0.0895
O 2.3920 0.5637 -0.9852
C 2.9369 1.7932 -0.7563
C 3.9547 2.1035 -1.8098
O 2.6267 2.4984 0.1611
C 0.1752 -0.1753 -0.5924
H -5.2054 -1.3636 0.8516
H -4.8504 -0.3622 -0.5731
H -4.5646 -2.0990 -0.6282
H -3.0608 -0.6942 1.4511
H -1.2258 -1.3724 2.2585
H 1.0164 -0.8406 3.1169
H 2.7379 0.1142 1.6079
H 3.5009 2.0233 -2.7948
H 4.3427 3.1027 -1.6509
H 4.7616 1.3753 -1.7580
H -0.0563 -0.0127 -1.6347

Rotational constants (GHz): 1.628, 0.327, 0.291

CNC(=O)c1cccc([N+](=O)[O-])c1, C8H8N2O3

21
C8H8N2O3
C -3.4647 0.7140 -1.1327
N -2.1157 0.2876 -0.8210
C -1.4001 0.9417 0.1242
O -1.8273 1.9279 0.7010
C -0.0345 0.3977 0.4243
C 0.5534 0.7701 1.6331
C 1.8200 0.3135 1.9731
C 2.5239 -0.5141 1.1059
C 1.9255 -0.8641 -0.0933
N 2.6590 -1.7292 -1.0276
O 3.7807 -2.0878 -0.7047
O 2.0991 -2.0392 -2.0693
C 0.6619 -0.4254 -0.4548
H -3.4699 1.7855 -1.3084
H -4.1519 0.5008 -0.3145
H -3.7963 0.1985 -2.0290
H -1.8099 -0.6175 -1.1245
H -0.0017 1.4256 2.2881
H 2.2650 0.6045 2.9130
H 3.5114 -0.8800 1.3372
H 0.2722 -0.7102 -1.4200

Rotational constants (GHz): 1.531, 0.473, 0.365

COC(=O)CNC(=O)c1cccc(C(C)(C)C)c1, C14H19NO3

37
C14H19NO3
C -2.0792 -0.3539 6.8757
O -1.8690 0.4956 5.7392
C -1.3041 -0.1073 4.6936
O -0.9782 -1.2682 4.6724
C -1.1315 0.8487 3.5441
N -0.4534 0.1691 2.4766
C -0.2922 0.7790 1.2771
O -0.6727 1.9250 1.0890
C 0.3787 -0.0251 0.2090
C 1.1418 -1.1624 0.4769
C 1.7370 -1.8423 -0.5741
C 1.5753 -1.3994 -1.8848
C 0.8208 -0.2619 -2.1729
C 0.6200 0.2630 -3.5899
C 1.3306 -0.5997 -4.6291
C -0.8775 0.2785 -3.9155
C 1.1728 1.6896 -3.6834
C 0.2329 0.4145 -1.1015
H -2.7503 -1.1676 6.6155
H -2.5206 0.2816 7.6337
H -1.1330 -0.7639 7.2171
H -0.5713 1.7206 3.8828
H -2.1119 1.2140 3.2319
H -0.3002 -0.8173 2.5959
H 1.3007 -1.5040 1.4905
H 2.3372 -2.7194 -0.3766
H 2.0524 -1.9523 -2.6800
H 1.1557 -0.1856 -5.6221
H 0.9569 -1.6240 -4.6240
H 2.4079 -0.6228 -4.4625
H -1.2952 -0.7270 -3.8564
H -1.0354 0.6572 -4.9264
H -1.4293 0.9155 -3.2257
H 2.2409 1.7043 -3.4655
H 0.6752 2.3569 -2.9812
H 1.0213 2.0821 -4.6900
H -0.3532 1.3090 -1.2593

Rotational constants (GHz): 1.225, 0.147, 0.137

COC(=O)CNC(=O)c1cccc(C(C)C)c1, C13H17NO3

34
C13H17NO3
C -2.7484 6.1380 -0.6880
O -1.6450 5.3659 -0.1947
C -1.6774 4.0753 -0.5261
O -2.5445 3.5650 -1.1913
C -0.4943 3.3405 0.0442
N -0.5330 1.9785 -0.4085
C 0.3484 1.0758 0.0871
O 1.2181 1.4054 0.8797
C 0.1995 -0.3330 -0.3925
C -0.5174 -0.6758 -1.5397
C -0.6028 -2.0076 -1.9217
C 0.0225 -2.9932 -1.1646
C 0.7490 -2.6671 -0.0205
C 1.4356 -3.7384 0.7939
C 0.8696 -3.8065 2.2109
C 2.9478 -3.5253 0.8253
C 0.8306 -1.3260 0.3503
H -2.5642 7.1511 -0.3522
H -2.7845 6.0903 -1.7726
H -3.6820 5.7597 -0.2807
H 0.4232 3.8401 -0.2676
H -0.5255 3.4047 1.1337
H -1.3513 1.6964 -0.9200
H -0.9839 0.0824 -2.1535
H -1.1507 -2.2781 -2.8132
H -0.0493 -4.0295 -1.4692
H 1.2363 -4.6936 0.3018
H 1.0561 -2.8744 2.7451
H -0.2061 -3.9777 2.1974
H 1.3408 -4.6141 2.7714
H 3.1940 -2.5819 1.3132
H 3.3630 -3.5008 -0.1814
H 3.4347 -4.3269 1.3808
H 1.3908 -1.0190 1.2233

Rotational constants (GHz): 1.275, 0.168, 0.156